# Calculated bond dissociation enthalpies (gas phase, 298.15 K, from a machine-learned potential, ±0.02 eV)

## CC(C)C1CCC(=O)C(CO)C1

| bond | radicals formed | bond dissociation enthalpy (eV) |
| --- | --- | --- |
| O-H | CC(C)C1CCC(=O)C(C[O])C1 + hydrogen atom, [H] | 4.645 |
| C-H | [CH2]C(C)C1CCC(=O)C(CO)C1 + hydrogen atom, [H] | 4.388 |
| C-H | CC(C)C1[CH]CC(=O)C(CO)C1 + hydrogen atom, [H] | 4.260 |
| C-H | CC(C)C1[CH]C(CO)C(=O)CC1 + hydrogen atom, [H] | 4.258 |
| C-H | CC(C)[C]1CCC(=O)C(CO)C1 + hydrogen atom, [H] | 4.214 |
| C-O | [CH2]C1CC(C(C)C)CCC1=O + hydroxyl radical, [OH] | 4.198 |
| C-H | C[C](C)C1CCC(=O)C(CO)C1 + hydrogen atom, [H] | 4.180 |
| C-H | CC(C)C1CCC(=O)C([CH]O)C1 + hydrogen atom, [H] | 4.118 |
| C-H | CC(C)C1C[CH]C(=O)C(CO)C1 + hydrogen atom, [H] | 3.956 |
| C-H | CC(C)C1CCC(=O)[C](CO)C1 + hydrogen atom, [H] | 3.898 |
| C-C | methyl radical, [CH3] + C[CH]C1CCC(=O)C(CO)C1 | 3.774 |
| C-C | isopropyl radical, C[CH]C + O=C1CC[CH]CC1CO | 3.723 |
| C-C | CC(C)C1C[CH]C(=O)CC1 + [CH2]O | 3.489 |

## CC(S)CC[N+](=O)[O-]

| bond | radicals formed | bond dissociation enthalpy (eV) |
| --- | --- | --- |
| C-H | [CH2]C(S)CC[N+](=O)[O-] + hydrogen atom, [H] | 4.404 |
| C-H | CC(S)[CH]C[N+](=O)[O-] + hydrogen atom, [H] | 4.312 |
| C-H | CC(S)C[CH][N+](=O)[O-] + hydrogen atom, [H] | 4.225 |
| C-H | C[C](S)CC[N+](=O)[O-] + hydrogen atom, [H] | 4.049 |
| C-C | [CH2]C(C)S + [CH2][N+](=O)[O-] | 3.919 |
| S-H | CC([S])CC[N+](=O)[O-] + hydrogen atom, [H] | 3.816 |
| C-C | C[CH]S + [CH2]C[N+](=O)[O-] | 3.702 |
| C-C | methyl radical, [CH3] + O=[N+]([O-])CC[CH]S | 3.681 |
| C-S | C[CH]CC[N+](=O)[O-] + sulfanyl radical, [SH] | 3.232 |
| C-N | [CH2]CC(C)S + O=[N+][O-] | 2.716 |

## C=Cc1cncc(C(F)(F)F)c1

| bond | radicals formed | bond dissociation enthalpy (eV) |
| --- | --- | --- |
| C-F | C=Cc1cncc([C](F)F)c1 + fluorine atom, [F] | 5.168 |
| C-C | vinyl radical, [CH]=C + FC(F)(F)c1c[c]cnc1 | 5.077 |
| C-H | C=Cc1[c]c(C(F)(F)F)cnc1 + hydrogen atom, [H] | 4.908 |
| C-H | [CH]=Cc1cncc(C(F)(F)F)c1 + hydrogen atom, [H] | 4.821 |
| C-C | C=Cc1c[c]cnc1 + F[C](F)F | 4.752 |
| C-H | C=Cc1cn[c]c(C(F)(F)F)c1 + hydrogen atom, [H] | 4.698 |
| C-H | C=Cc1[c]ncc(C(F)(F)F)c1 + hydrogen atom, [H] | 4.626 |
| C-H | C=[C]c1cncc(C(F)(F)F)c1 + hydrogen atom, [H] | 4.492 |